Isomers, computed (gas phase, 298.15 K, ±0.2 kcal/mol):

C10H11NSi:

isomer,enthalpy above the lowest of these (kcal/mol)
N#Cc1ccc(C/C=C/[SiH3])cc1,0.0
N#Cc1ccc(C/C=C\[SiH3])cc1,1.8

C9H10F3NS:

isomer,enthalpy above the lowest of these (kcal/mol)
CN(/C=C/C(F)(F)F)Cc1cccs1,0.0
CN(/C=C\C(F)(F)F)Cc1cccs1,5.3

C8H7F:

isomer,enthalpy above the lowest of these (kcal/mol)
F/C=C\c1ccccc1,0.0
F/C=C/c1ccccc1,0.7